Conformers (calculated, gas phase, atoms numbered as in the SMILES, hydrogens last, ±0.004 eV)

COC(=O)[C@@H]1C[C@@H](F)[C@H]2CCS[C@H](Cc3ccccc3)[C@@H]21:

conformer: shape | energy above the lowest (eV)
1: C1-O2-C3-O4 0°; O2-C3-C5-C6 -162°; S12-C13-C14-C15 67°; C13-C14-C15-C16 -116°; C7 on C9 equatorial; C14 on C13 axial; C5 on C21 equatorial | 0.000
2: C1-O2-C3-O4 0°; O2-C3-C5-C6 -167°; S12-C13-C14-C15 92°; C13-C14-C15-C16 150°; C7 on C9 equatorial; C14 on C13 axial; C5 on C21 equatorial | 0.010
3: C1-O2-C3-O4 -1°; O2-C3-C5-C6 13°; S12-C13-C14-C15 74°; C13-C14-C15-C16 71°; C7 on C9 equatorial; C14 on C13 axial; C5 on C21 equatorial | 0.031

COC(=O)[C@@H]1C[C@@H](F)[C@H]2CCS[C@H](Cc3ccccc3)[C@H]21:

1: C1-O2-C3-O4 -3°; O2-C3-C5-C6 35°; S12-C13-C14-C15 173°; C13-C14-C15-C16 112°; C7 on C9 equatorial; C14 on C13 axial; C5 on C21 axial | 0.000
2: C1-O2-C3-O4 1°; O2-C3-C5-C6 -154°; S12-C13-C14-C15 66°; C13-C14-C15-C16 73° | 0.005
3: C1-O2-C3-O4 2°; O2-C3-C5-C6 -66°; S12-C13-C14-C15 165°; C13-C14-C15-C16 115° | 0.010
4: C1-O2-C3-O4 0°; O2-C3-C5-C6 -62°; S12-C13-C14-C15 64°; C13-C14-C15-C16 74°; C7 on C9 equatorial; C14 on C13 axial; C5 on C21 axial | 0.035

C/C(=C\[C@@H]1CO1)C(F)(F)F:

1: C2-C3-C4-C5 -148°; C1-C2-C7-F8 59° | 0.000
2: C2-C3-C4-C5 93°; C1-C2-C7-F8 -178° | 0.055

CN[C@@H](Cc1ncccc1OCN)c1nsc(F)n1:

1: C1-N2-C3-C4 -179°; N2-C3-C4-C5 -58°; C3-C4-C5-N6 107°; C9-C10-O11-C12 0°; C10-O11-C12-N13 180° | 0.000
2: C1-N2-C3-C4 174°; N2-C3-C4-C5 -69°; C3-C4-C5-N6 -3°; C9-C10-O11-C12 2°; C10-O11-C12-N13 178°; hydrogen bond N2-H···N6 2.28 Å | 0.032
3: C1-N2-C3-C4 161°; N2-C3-C4-C5 59°; C3-C4-C5-N6 71°; C9-C10-O11-C12 -76°; C10-O11-C12-N13 177° | 0.037
4: C1-N2-C3-C4 177°; N2-C3-C4-C5 104°; C3-C4-C5-N6 111°; C9-C10-O11-C12 -27°; C10-O11-C12-N13 -152° | 0.050
5: C1-N2-C3-C4 62°; N2-C3-C4-C5 -101°; C3-C4-C5-N6 111°; C9-C10-O11-C12 -17°; C10-O11-C12-N13 -170° | 0.064